Electron affinities of radicals (calculated, isolated molecules, 298.15 K, ±0.5 kcal/mol)

radical: anion; electron affinity (kcal/mol)
[NH]C1CCCCC1C=O: [NH-]C1CCCCC1C=O; 30.6
N#CC1CCCCC1[NH]: N#CC1CCCCC1[NH-]; 32.9
N#C[C]1CCCCC1N: N#C[C-]1CCCCC1N; 34.1
NC1CCCC[C]1C=O: NC1CCCC[C-]1C=O; 42.1